Geometry (computed, gas phase, Å, at the energy minimum)

COC/C=C(/C)OC(F)(F)F, C6H9F3O2:

Rotational constants (GHz): 1.741, 0.627, 0.511

20
C6H9F3O2
C -3.2312 0.0841 1.3226
O -2.2441 0.7429 0.5633
C -1.1784 -0.1281 0.2474
C -0.2119 0.6338 -0.5927
C 1.1129 0.5751 -0.5134
C 2.0891 1.3724 -1.3053
O 1.7104 -0.2323 0.4798
C 2.0005 -1.4958 0.1347
F 0.9145 -2.2057 -0.1845
F 2.8260 -1.5710 -0.9138
F 2.5853 -2.0769 1.1662
H -4.0157 0.8056 1.5288
H -2.8223 -0.2844 2.2679
H -3.6536 -0.7611 0.7709
H -1.5601 -0.9975 -0.3034
H -0.6982 -0.4987 1.1579
H -0.6409 1.3030 -1.3261
H 2.7499 0.7282 -1.8822
H 2.7070 1.9688 -0.6348
H 1.5610 2.0375 -1.9831

C=C[C@H](CF)OC/C=C\CN, C8H14FNO:

Rotational constants (GHz): 1.892, 0.575, 0.484

25
C8H14FNO
C -0.8830 0.5538 -1.8607
C -1.6389 0.2593 -0.8048
C -1.4436 -0.9779 0.0220
C -2.6063 -1.9327 -0.1159
F -3.8034 -1.2865 0.1408
O -1.3261 -0.6881 1.4038
C -0.2183 0.1451 1.7236
C 1.0886 -0.5263 1.4362
C 2.1337 -0.0036 0.7886
C 2.2380 1.3665 0.1946
N 2.8182 1.2706 -1.1465
H -0.0698 -0.0966 -2.1596
H -1.0633 1.4343 -2.4605
H -2.4552 0.9055 -0.5062
H -0.5486 -1.5052 -0.3345
H -2.5042 -2.7454 0.6016
H -2.6494 -2.3239 -1.1317
H -0.3002 1.1010 1.2035
H -0.3175 0.3337 2.7920
H 1.1695 -1.5380 1.8192
H 3.0250 -0.6087 0.6652
H 2.9257 1.9587 0.8020
H 1.2703 1.8747 0.2166
H 2.1554 0.8359 -1.7749
H 3.0033 2.1939 -1.5144

Oc1ccnc(C2CC2)n1, C7H8N2O:

Rotational constants (GHz): 3.297, 0.908, 0.754

18
C7H8N2O
O -1.8204 0.3829 3.0262
C -0.8328 0.2680 2.1274
C 0.4909 0.3177 2.5566
C 1.4363 0.1892 1.5609
N 1.1283 0.0278 0.2686
C -0.1711 -0.0027 -0.0242
C -0.5608 -0.1743 -1.4346
C 0.2980 -1.0416 -2.3252
C 0.3090 0.4369 -2.5080
N -1.1749 0.1111 0.8602
H -2.6438 0.3190 2.5276
H 0.7452 0.4463 3.5959
H 2.4916 0.2157 1.7993
H -1.6265 -0.1867 -1.5978
H -0.2156 -1.6488 -3.0541
H 1.1625 -1.4844 -1.8558
H -0.1971 0.8560 -3.3634
H 1.1811 0.9678 -2.1594

N[C@](O)(CC1CCC1)C(F)F, C7H13F2NO:

Rotational constants (GHz): 1.896, 0.690, 0.603

24
C7H13F2NO
N 1.0244 -2.2535 1.6010
C 0.9501 -0.9169 1.0640
O 1.2482 0.0012 2.0963
C -0.4473 -0.6775 0.4978
C -0.6905 0.7151 -0.0472
C -2.1431 1.0753 -0.4297
C -1.5851 1.8984 -1.6094
C -0.2831 1.0776 -1.4994
C 2.0308 -0.6393 0.0195
F 1.7763 -1.3651 -1.1020
F 3.2379 -1.0472 0.4848
H 0.6221 -2.9248 0.9613
H 1.9890 -2.5132 1.7658
H 0.8883 -0.3874 2.8988
H -1.1390 -0.8667 1.3226
H -0.6571 -1.4172 -0.2790
H -0.2982 1.4588 0.6480
H -2.6741 0.1911 -0.7857
H -2.7533 1.5818 0.3152
H -2.1264 1.8698 -2.5517
H -1.4220 2.9361 -1.3231
H -0.3137 0.1952 -2.1389
H 0.6601 1.5970 -1.6598
H 2.1055 0.4115 -0.2490